# Bond dissociation enthalpies of CC(=O)OC(NC(=O)c1ccccc1)C(N)=O, calculated (isolated molecules, 298.15 K, ±3 kJ/mol)

bond: radicals formed | bond dissociation enthalpy (kJ/mol)
C-C: [CH3] + NC(=O)C(NC(=O)c1ccccc1)O[C]=O | 401.5
C-O: C[C]=O + NC(=O)C([O])NC(=O)c1ccccc1 | 418.5
C-O: CC([O])=O + NC(=O)[CH]NC(=O)c1ccccc1 | 320.4
C-N: CC(=O)O[CH]C(N)=O + [NH]C(=O)c1ccccc1 | 390.9
C-N: CC(=O)OC([NH])C(N)=O + O=[C]c1ccccc1 | 414.5
C-C: CC(=O)OC(N[C]=O)C(N)=O + [c]1ccccc1 | 430.8
C-C: CC(=O)O[CH]NC(=O)c1ccccc1 + N[C]=O | 360.7
C-N: CC(=O)OC([C]=O)NC(=O)c1ccccc1 + [NH2] | 436.7
C-H: [CH2]C(=O)OC(NC(=O)c1ccccc1)C(N)=O + [H] | 425.4
C-H: CC(=O)O[C](NC(=O)c1ccccc1)C(N)=O + [H] | 387.7
N-H: CC(=O)OC([N]C(=O)c1ccccc1)C(N)=O + [H] | 465.5
C-H: CC(=O)OC(NC(=O)c1[c]cccc1)C(N)=O + [H] | 465.8
C-H: CC(=O)OC(NC(=O)c1c[c]ccc1)C(N)=O + [H] | 472.9
C-H: CC(=O)OC(NC(=O)c1cc[c]cc1)C(N)=O + [H] | 472.4
N-H: CC(=O)OC(NC(=O)c1ccccc1)C([NH])=O + [H] | 494.6